# Reaction enthalpies from bond strengths (computed, isolated molecules, 298.15 K, bond dissociation enthalpies in kcal/mol, machine-learned potential, ±0.5 kcal/mol)

CC(=O)C=CC=CC(=O)O + [H][H] -> O=CC=CC=CC(=O)O + C; broken C-C in CC(=O)C=CC=CC(=O)O 84.7, H-H in [H][H] 104.1; formed C-H in O=CC=CC=CC(=O)O 90.6, C-H in C 104.7; ΔH 188.8 - 195.3 = -6.5 kcal/mol

CC(=O)c1ccc(C2CC2)cc1Br + O -> OC1CC1 + CC(=O)c1ccccc1Br; broken C-C in CC(=O)c1ccc(C2CC2)cc1Br 113.7, O-H in O 118.6; formed C-O in OC1CC1 102.7, C-H in CC(=O)c1ccccc1Br 113.1; ΔH 232.3 - 215.8 = 16.5 kcal/mol